Deprotonation enthalpies (calculated, isolated molecules, 298.15 K, ±0.02 eV):

**CC(C)CCC(CC(N)=O)S(C)(=O)=O**

| ion formed | atom | deprotonation enthalpy (eV) |
| --- | --- | --- |
| CC(C)CCC(CC([NH-])=O)S(C)(=O)=O | N | 15.025 |
| CC(C)CCC([CH-]C(N)=O)S(C)(=O)=O | C | 15.266 |
| [CH2-]S(=O)(=O)C(CCC(C)C)CC(N)=O | C | 15.401 |
| CC(C)CC[C-](CC(N)=O)S(C)(=O)=O | C | 15.489 |

**CC(CCN)CCC#N**

| ion formed | atom | deprotonation enthalpy (eV) |
| --- | --- | --- |
| CC(C[CH-]C#N)CCN | C | 16.123 |
| CC(CC[NH-])CCC#N | N | 16.634 |

**CC(CCN)CCCO**

| ion formed | atom | deprotonation enthalpy (eV) |
| --- | --- | --- |
| CC(CCN)CCC[O-] | O | 15.843 |

**CCC(CC(=O)OC)N(C)C**

| ion formed | atom | deprotonation enthalpy (eV) |
| --- | --- | --- |
| CCC([CH-]C(=O)OC)N(C)C | C | 15.889 |

**CCC(CCBr)OC(C)=O**

| ion formed | atom | deprotonation enthalpy (eV) |
| --- | --- | --- |
| [CH2-]C(=O)OC(CC)CCBr | C | 15.769 |

**CCC(CCC(C)(C)C)CNC(C)=O**

| ion formed | atom | deprotonation enthalpy (eV) |
| --- | --- | --- |
| CCC(CCC(C)(C)C)C[N-]C(C)=O | N | 15.431 |
| [CH2-]C(=O)NCC(CC)CCC(C)(C)C | C | 16.161 |

**CCC(CCC1CC1)CC(=O)O**

| ion formed | atom | deprotonation enthalpy (eV) |
| --- | --- | --- |
| CCC(CCC1CC1)CC(=O)[O-] | O | 14.855 |
| CCC([CH-]C(=O)O)CCC1CC1 | C | 15.873 |